Computed conformers of CN(CN)N=O (gas phase, atoms numbered as in the SMILES, hydrogens last, machine-learned potential, ±0.4 kJ/mol):

conformer  shape                                                   relative energy (kJ/mol)
1          C1-N2-C3-N4 -69°; N2-C3-N4-H12 -58°; C1-N2-N5-O6 -3°    0.0
2          C1-N2-C3-N4 62°; N2-C3-N4-H12 78°; C1-N2-N5-O6 3°       1.9
3          C1-N2-C3-N4 104°; N2-C3-N4-H12 -59°; C1-N2-N5-O6 -176°  2.1
4          C1-N2-C3-N4 85°; N2-C3-N4-H12 77°; C1-N2-N5-O6 -169°    6.3